# Tautomeric equilibria, calculated (isolated molecules, 298.15 K, ±0.5 kcal/mol)

tautomer A                 tautomer B                 ΔH (A to B) (kcal/mol)  ΔG (A to B) (kcal/mol)
NC(=O)c1cccc(Br)c1         N=C(O)c1cccc(Br)c1         11.5                    11.8
NC(=O)c1cccc(C(=O)O)c1     N=C(O)c1cccc(C(=O)O)c1     11.7                    12.1
NC(=O)c1cccc(C2CC2)c1      N=C(O)c1cccc(C2CC2)c1      11.4                    11.7
NC(=O)c1cccc(Cc2ccccc2)c1  N=C(O)c1cccc(Cc2ccccc2)c1  11.6                    11.8